## Proton affinities (computed, gas phase, 298.15 K, from a machine-learned potential, ±2 kJ/mol)

### NC(=O)C1C(=O)NC(=O)C1[SiH3]

ion formed	atom	proton affinity (kJ/mol)
NC(=[OH+])C1C(=O)NC(=O)C1[SiH3]	O	862
NC(=O)C1C(=[OH+])NC(=O)C1[SiH3]	O	852
NC(=O)C1C(=O)NC(=[OH+])C1[SiH3]	O	828

### NC(=O)C1C(=O)NC(=O)C1c1ccccc1

ion formed	atom	proton affinity (kJ/mol)
NC(=[OH+])C1C(=O)NC(=O)C1c1ccccc1	O	882
NC(=O)C1C(=O)NC(=[OH+])C1c1ccccc1	O	838

### NC(=O)C1CC(=O)NC1=O

ion formed	atom	proton affinity (kJ/mol)
NC(=[OH+])C1CC(=O)NC1=O	O	856
NC(=O)C1CC(=O)NC1=[OH+]	O	847
NC(=O)C1CC(=[OH+])NC1=O	O	817

### NCC1C(=O)NC(=O)C1CCO

ion formed	atom	proton affinity (kJ/mol)
[NH3+]CC1C(=O)NC(=O)C1CCO	N	936
NCC1C(=O)NC(=[OH+])C1CCO	O	909

### NCC1C(=O)NC(=O)C1c1ccccc1

ion formed	atom	proton affinity (kJ/mol)
[NH3+]CC1C(=O)NC(=O)C1c1ccccc1	N	928
NCC1C(=O)NC(=[OH+])C1c1ccccc1	O	866

### NCC1CC(=O)NC1=O

ion formed	atom	proton affinity (kJ/mol)
[NH3+]CC1CC(=O)NC1=O	N	916
NCC1CC(=[OH+])NC1=O	O	842

### Nc1ccc(C2C(=O)NC(=O)C2C(F)F)cc1

ion formed	atom	proton affinity (kJ/mol)
[NH3+]c1ccc(C2C(=O)NC(=O)C2C(F)F)cc1	N	869
Nc1ccc(C2C(=[OH+])NC(=O)C2C(F)F)cc1	O	850
Nc1ccc(C2C(=O)NC(=[OH+])C2C(F)F)cc1	O	832

### Nc1ccc(C2CC(=O)NC2=O)cc1

ion formed	atom	proton affinity (kJ/mol)
[NH3+]c1ccc(C2CC(=O)NC2=O)cc1	N	869
Nc1ccc(C2CC(=O)NC2=[OH+])cc1	O	865
Nc1ccc(C2CC(=[OH+])NC2=O)cc1	O	844